**Reaction enthalpies from bond strengths, computed (isolated molecules, 298.15 K, bond dissociation enthalpies in kJ/mol, from a machine-learned potential, ±2 kJ/mol)**

O=C(O)c1ccccc1F + C → CC(=O)O + Fc1ccccc1
Broken: C-C in O=C(O)c1ccccc1F 440, C-H in C 438
Formed: C-C in CC(=O)O 392, C-H in Fc1ccccc1 482
ΔH = 878 - 874 = 4 kJ/mol

CCc1ccncc1S(C)(=O)=O + O → CS(=O)(=O)c1cnccc1CO + C
Broken: C-C in CCc1ccncc1S(C)(=O)=O 331, O-H in O 496
Formed: C-O in CS(=O)(=O)c1cnccc1CO 352, C-H in C 438
ΔH = 827 - 790 = 37 kJ/mol